Electron affinities of radicals, computed (gas phase, 298.15 K, ±2 kJ/mol)

radical                anion                   electron affinity (kJ/mol)
[CH2]S(=O)C(O)(C#N)CO  [CH2-]S(=O)C(O)(C#N)CO  266
C1CC2SCCC2C[N]1        C1CC2SCCC2C[N-]1        101